# Vibrations (calculated, isolated molecules, harmonic)

## NN[C@H](Cc1cnns1)C[C@H]1NCCCN[C@H]1B(O)O, C10H21BN6O2S

Frequencies (harmonic, cm-1): 10, 24, 37, 43, 64, 75, 82, 90, 104, 157, 166, 179, 216, 248, 261, 271, 279, 307, 311, 345, 372, 405, 419, 449, 475, 500, 523, 543, 564, 583, 593, 614, 647, 669, 699, 736, 740, 768, 775, 803, 820, 855, 863, 870, 878, 893, 895, 921, 953, 985, 996, 1023, 1025, 1056, 1061, 1083, 1088, 1110, 1122, 1130, 1145, 1164, 1172, 1188, 1189, 1215, 1228, 1246, 1262, 1274, 1291, 1298, 1302, 1324, 1329, 1341, 1346, 1365, 1376, 1389, 1396, 1401, 1407, 1412, 1414, 1449, 1475, 1484, 1486, 1498, 1501, 1508, 1514, 1516, 1529, 1670, 2993, 3002, 3020, 3031, 3034, 3036, 3045, 3054, 3060, 3076, 3084, 3087, 3111, 3236, 3450, 3469, 3516, 3543, 3580, 3674, 3853
Zero-point energy: 217.1 kcal/mol
Entropy at 298.15 K (vibrations below 60 cm^-1 counted as 60): 618.8 J/(mol K)
Rotational constants (GHz): 0.529, 0.156, 0.143

## NN[C@H](Cc1cnns1)C[C@@H]1NCCCN[C@@H]1B(O)O, C10H21BN6O2S

Frequencies (harmonic, cm-1): 25, 31, 40, 47, 62, 86, 95, 101, 142, 158, 172, 216, 231, 245, 275, 280, 291, 306, 347, 354, 364, 380, 407, 470, 498, 509, 522, 538, 576, 584, 621, 632, 651, 698, 708, 724, 745, 774, 814, 818, 828, 848, 862, 884, 894, 900, 912, 921, 946, 979, 998, 1011, 1035, 1037, 1059, 1095, 1125, 1129, 1140, 1143, 1155, 1172, 1179, 1185, 1200, 1218, 1237, 1243, 1263, 1285, 1295, 1298, 1319, 1321, 1330, 1338, 1350, 1361, 1386, 1389, 1399, 1402, 1412, 1420, 1439, 1459, 1472, 1483, 1487, 1499, 1502, 1503, 1506, 1510, 1530, 1674, 2953, 2959, 2977, 2988, 2997, 3012, 3037, 3059, 3059, 3078, 3082, 3094, 3105, 3227, 3459, 3476, 3503, 3563, 3576, 3584, 3838
Zero-point energy: 217.5 kcal/mol
Entropy at 298.15 K (vibrations below 60 cm^-1 counted as 60): 607.0 J/(mol K)
Rotational constants (GHz): 0.435, 0.220, 0.167

## CC(=O)[C@]12CCNC[C@H]1COCC2, C10H17NO2

Frequencies (harmonic, cm-1): 67, 124, 162, 171, 188, 193, 238, 308, 331, 350, 377, 392, 418, 451, 475, 501, 561, 598, 610, 633, 691, 798, 840, 886, 893, 902, 922, 948, 984, 1008, 1012, 1036, 1039, 1056, 1085, 1106, 1141, 1157, 1172, 1181, 1185, 1219, 1231, 1256, 1271, 1298, 1324, 1327, 1338, 1360, 1366, 1378, 1388, 1393, 1405, 1427, 1430, 1474, 1476, 1478, 1486, 1491, 1505, 1509, 1518, 1521, 1754, 2926, 2972, 3001, 3031, 3034, 3047, 3057, 3065, 3068, 3084, 3089, 3100, 3106, 3117, 3121, 3161, 3540
Zero-point energy: 167.7 kcal/mol
Entropy at 298.15 K (vibrations below 60 cm^-1 counted as 60): 436.3 J/(mol K)
Rotational constants (GHz): 1.003, 0.832, 0.642

## Brc1ccc2ccccc2c1, C10H7Br

Frequencies (harmonic, cm-1): 87, 174, 178, 257, 274, 397, 397, 476, 508, 520, 588, 632, 638, 753, 772, 780, 824, 848, 868, 901, 954, 969, 981, 998, 1038, 1087, 1151, 1159, 1173, 1215, 1263, 1286, 1374, 1386, 1415, 1468, 1490, 1543, 1619, 1630, 1673, 3178, 3181, 3183, 3196, 3198, 3208, 3214
Zero-point energy: 85.9 kcal/mol
Entropy at 298.15 K (vibrations below 60 cm^-1 counted as 60): 386.0 J/(mol K)
Rotational constants (GHz): 2.681, 0.387, 0.338